Bond lengths and angles, computed (isolated molecules, atoms numbered as in the SMILES, hydrogens last)

**CC(C)CC(=N)N**

bond   length (Å)
C1-C2  1.522
C2-C3  1.523
C2-C4  1.530
C4-C5  1.507
C5=N6  1.277
C5-N7  1.382

angle     value (degrees)
C1-C2-C3  110.8
C1-C2-C4  110.1
C3-C2-C4  111.2
C2-C4-C5  112.3
C4-C5-N6  119.0
C4-C5-N7  115.1
N6-C5-N7  125.8

**SN1CCN(C2CC2)CC1**

bond    length (Å)
S1-N2   1.690
N2-C3   1.461
C3-C4   1.516
C4-N5   1.456
N5-C6   1.432
C6-C7   1.496
C7-C8   1.508
N5-C9   1.456
C9-C10  1.516
C10-N2  1.461
C8-C6   1.496

angle      value (degrees)
S1-N2-C3   113.7
S1-N2-C10  113.7
C3-N2-C10  111.0
N2-C3-C4   109.7
C3-C4-N5   110.2
C4-N5-C6   111.3
C4-N5-C9   109.8
C6-N5-C9   111.2
N5-C6-C7   117.4
N5-C6-C8   117.4
C7-C6-C8   60.5
C6-C7-C8   59.7
C7-C8-C6   59.7
N5-C9-C10  110.2

**O[C@@H](/C=C/Oc1ccccc1)Oc1ccccc1**

bond     length (Å)
O1-C2    1.404
C2-C3    1.495
C3=C4    1.330
C4-O5    1.364
O5-C6    1.375
C6:C7    1.389
C7:C8    1.393
C8:C9    1.388
C9:C10   1.393
C10:C11  1.387
C2-O12   1.408
O12-C13  1.372
C13:C14  1.393
C14:C15  1.386
C15:C16  1.393
C16:C17  1.388
C17:C18  1.394
C11:C6   1.391
C18:C13  1.392

angle       value (degrees)
O1-C2-C3    111.2
O1-C2-O12   112.1
C3-C2-O12   108.2
C2-C3-C4    123.5
C3-C4-O5    120.6
C4-O5-C6    117.1
O5-C6-C7    122.7
O5-C6-C11   116.3
C7-C6-C11   120.9
C6-C7-C8    119.0
C7-C8-C9    120.7
C8-C9-C10   119.5
C9-C10-C11  120.4
C10-C11-C6  119.4

**O[C@@H](/C=C\Oc1ccccc1)Oc1ccccc1**

bond     length (Å)
O1-C2    1.391
C2-C3    1.501
C3=C4    1.329
C4-O5    1.372
O5-C6    1.381
C6:C7    1.388
C7:C8    1.393
C8:C9    1.389
C9:C10   1.392
C10:C11  1.388
C2-O12   1.420
O12-C13  1.370
C13:C14  1.394
C14:C15  1.386
C15:C16  1.393
C16:C17  1.388
C17:C18  1.394
C11:C6   1.389
C18:C13  1.392

angle       value (degrees)
O1-C2-C3    114.6
O1-C2-O12   112.4
C3-C2-O12   105.7
C2-C3-C4    126.1
C3-C4-O5    122.2
C4-O5-C6    116.8
O5-C6-C7    122.1
O5-C6-C11   116.6
C7-C6-C11   121.3
C6-C7-C8    118.9
C7-C8-C9    120.6
C8-C9-C10   119.7
C9-C10-C11  120.4
C10-C11-C6  119.1

**O=C(N[C@@H]1CCCSCc2cncnc21)c1n[nH]c2cncnc12**

bond     length (Å)
O1=C2    1.219
C2-N3    1.352
N3-C4    1.447
C4-C5    1.539
C5-C6    1.527
C6-C7    1.536
C7-S8    1.806
S8-C9    1.817
C9-C10   1.494
C10:C11  1.393
C11:N12  1.331
N12:C13  1.333
C13:N14  1.328
N14:C15  1.339
C2-C16   1.490
C16:N17  1.323
N17:N18  1.345
N18:C19  1.359
C19:C20  1.396
C20:N21  1.322
N21:C22  1.354
C22:N23  1.322
N23:C24  1.344
C15-C4   1.511
C24:C16  1.428
C15:C10  1.395
C24:C19  1.400

angle       value (degrees)
O1-C2-N3    123.8
O1-C2-C16   122.7
N3-C2-C16   113.5
C2-N3-C4    119.5
N3-C4-C5    110.2
N3-C4-C15   108.5
C5-C4-C15   112.8
C4-C5-C6    116.2
C5-C6-C7    115.5
C6-C7-S8    116.0
C7-S8-C9    100.7
S8-C9-C10   111.7
C9-C10-C11  120.3
C9-C10-C15  123.6